Tautomeric equilibria (calculated, gas phase, 298.15 K, machine-learned potential, ±0.4 kcal/mol):

| tautomer A | tautomer B | ΔH (A to B) (kcal/mol) | ΔG (A to B) (kcal/mol) |
| --- | --- | --- | --- |
| O=CC1CCSCO1 | OC=C1CCSCO1 | 8.3 | 8.3 |